## Tautomers, calculated (isolated molecules, 298.15 K, machine-learned potential, ±0.6 kcal/mol)

| tautomer A | tautomer B | ΔH (A to B) (kcal/mol) | ΔG (A to B) (kcal/mol) |
| --- | --- | --- | --- |
| C=CCC(=S)Cc1ccc(N)cc1 | C=CC=C(S)Cc1ccc(N)cc1 | -4.4 | -4.3 |
| C=CCC(=S)Cc1ccc(N)cc1 | CC=CC(=S)Cc1ccc(N)cc1 | -5.6 | -5.4 |
| C=CCC(=S)Cc1ccc(N)cc1 | CC=CC(S)=Cc1ccc(N)cc1 | -6.0 | -6.1 |
| C=CCC(=S)Cc1ccc(N)cc1 | C=CCC(S)=Cc1ccc(N)cc1 | -0.9 | -1.0 |
| C#CCCC=S | C#CCC=CS | -0.9 | -0.9 |
| CC(=O)OC1COC(Cl)C1 | C=C(O)OC1COC(Cl)C1 | 26.0 | 26.7 |